## Conformers of O=C(OCC1CC1)c1cccc(Cl)c1, computed (isolated molecules, atoms numbered as in the SMILES, hydrogens last, ±0.4 kJ/mol)

| conformer | shape | energy above the lowest (kJ/mol) |
| --- | --- | --- |
| 1 | O1-C2-O3-C4 -2°; C2-O3-C4-C5 -96°; O3-C4-C5-C6 154°; O1-C2-C8-C9 -2° | 0.0 |
| 2 | O1-C2-O3-C4 0°; C2-O3-C4-C5 179°; O3-C4-C5-C6 82°; O1-C2-C8-C9 -2° | 0.5 |
| 3 | O1-C2-O3-C4 0°; C2-O3-C4-C5 80°; O3-C4-C5-C6 77°; O1-C2-C8-C9 -178° | 0.6 |
| 4 | O1-C2-O3-C4 1°; C2-O3-C4-C5 179°; O3-C4-C5-C6 151°; O1-C2-C8-C9 179° | 1.0 |
| 5 | O1-C2-O3-C4 0°; C2-O3-C4-C5 180°; O3-C4-C5-C6 35°; O1-C2-C8-C9 0° | 4.0 |